Reaction energies, calculated (isolated molecules, 298.15 K, ±0.03 eV)

reaction: type, ΔH (eV)
CS(=O)(=O)C1COCO1 + ClCl = CS(=O)(=O)C1OCOC1Cl + Cl: chlorination of a saturated carbon, -1.292
CS(=O)(=O)C1COCO1 + ClCl = O=S(=O)(CCl)C1COCO1 + Cl: chlorination of a saturated carbon, -0.977
CS(=O)C1COCO1 + ClCl = CS(=O)C1COC(Cl)O1 + Cl: chlorination of a saturated carbon, -1.502
CS(=O)C1COCO1 + ClCl = O=S(CCl)C1COCO1 + Cl: chlorination of a saturated carbon, -1.053